Calculated electron affinities of radicals (gas phase, 298.15 K, machine-learned potential, ±2 kJ/mol)

| radical | anion | electron affinity (kJ/mol) |
| --- | --- | --- |
| CC[C]1CC(F)CCC1=O | CC[C-]1CC(F)CCC1=O | 174.7 |
| CCC1CC(F)C[CH]C1=O | CCC1CC(F)C[CH-]C1=O | 187.8 |